# Heats of reaction (computed, isolated molecules, 298.15 K, ±0.6 kcal/mol)

{"reaction": "NC(N)C(=O)NCC1CC1 + methane, C → methylcyclopropane, CC1CC1 + CNC(=O)C(N)N", "delta_h_kcal_per_mol": 5.0}
{"reaction": "NC(N)C(=O)NCC1CC1 + chlorine, ClCl → NC(N)(Cl)C(=O)NCC1CC1 + hydrogen chloride, Cl", "delta_h_kcal_per_mol": -33.5}
{"reaction": "NC(N)C(=O)NCC1CC1 + methane, C → CC(=O)NCC1CC1 + NCN", "delta_h_kcal_per_mol": 8.2}
{"reaction": "NC(N)C(=O)NCC1CC1 + hydrogen, [H][H] → CC(C)CNC(=O)C(N)N", "delta_h_kcal_per_mol": -38.0}
{"reaction": "N#CC1CC(Br)CO1 + methane, C → hydrogen cyanide, C#N + CC1CC(Br)CO1", "delta_h_kcal_per_mol": 3.4}
{"reaction": "N#CC1CC(Br)CO1 + water, O → NC(=O)C1CC(Br)CO1", "delta_h_kcal_per_mol": -23.5}
{"reaction": "N#CC1CC(Br)CO1 → N#CC1C=CCO1 + hydrogen bromide, Br", "delta_h_kcal_per_mol": 16.3}
{"reaction": "N#CC1CC(Br)CO1 + chlorine, ClCl → N#CC1OCC(Br)C1Cl + hydrogen chloride, Cl", "delta_h_kcal_per_mol": -26.3}
{"reaction": "NCCC(F)C(=O)NCN + methane, C → CCCN + NCNC(=O)CF", "delta_h_kcal_per_mol": 8.2}
{"reaction": "NCCC(F)C(=O)NCN + chlorine, ClCl → NCCC(F)C(=O)NC(N)Cl + hydrogen chloride, Cl", "delta_h_kcal_per_mol": -29.7}
{"reaction": "NCCC(F)C(=O)NCN + water, O → NCCC(F)C(=O)O + NCN", "delta_h_kcal_per_mol": 10.8}
{"reaction": "NCCC(F)C(=O)NCN + chlorine, ClCl → NCNC(=O)C(F)CC(N)Cl + hydrogen chloride, Cl", "delta_h_kcal_per_mol": -34.9}
{"reaction": "Sc1cccc(C=CCc2ccccc2)c1 + water, O → OC(CCc1ccccc1)c1cccc(S)c1", "delta_h_kcal_per_mol": -8.7}
{"reaction": "Sc1cccc(C=CCc2ccccc2)c1 + nitric acid, O[N+](=O)[O-] → O=[N+]([O-])c1ccc(CC=Cc2cccc(S)c2)cc1 + water, O", "delta_h_kcal_per_mol": -30.7}
{"reaction": "Sc1cccc(C=CCc2ccccc2)c1 + bromine, BrBr → Sc1cccc(C(Br)C(Br)Cc2ccccc2)c1", "delta_h_kcal_per_mol": -26.6}
{"reaction": "Sc1cccc(C=CCc2ccccc2)c1 + water, O → OC(Cc1ccccc1)Cc1cccc(S)c1", "delta_h_kcal_per_mol": -10.1}
{"reaction": "C=CC1CN(F)CCO1 + chlorine, ClCl → C=CC1OCCN(F)C1Cl + hydrogen chloride, Cl", "delta_h_kcal_per_mol": -29.3}
{"reaction": "C=CC1CN(F)CCO1 + chlorine, ClCl → C=CC1CN(F)CC(Cl)O1 + hydrogen chloride, Cl", "delta_h_kcal_per_mol": -30.7}
{"reaction": "C=CC1CN(F)CCO1 + hydrogen chloride, Cl → FN1CCOC(CCCl)C1", "delta_h_kcal_per_mol": -15.9}
{"reaction": "C=CC1CN(F)CCO1 + hydrogen chloride, Cl → CC(Cl)C1CN(F)CCO1", "delta_h_kcal_per_mol": -17.1}
{"reaction": "FCC=NCC1CC1 + hydrogen, [H][H] → CC(C)CN=CCF", "delta_h_kcal_per_mol": -38.3}
{"reaction": "FCC=NCC1CC1 + methane, C → CC=NCC1CC1 + fluoromethane, CF", "delta_h_kcal_per_mol": 2.8}
{"reaction": "FCC=NCC1CC1 + chlorine, ClCl → FC(Cl)C=NCC1CC1 + hydrogen chloride, Cl", "delta_h_kcal_per_mol": -30.5}
{"reaction": "FCC=NCC1CC1 + hydrogen, [H][H] → FCCNCC1CC1", "delta_h_kcal_per_mol": -23.3}